**Conformers, calculated (gas phase, atoms numbered as in the SMILES, hydrogens last, from a machine-learned potential, ±0.1 kcal/mol)**

ONc1ccc(/C=N/c2cc(Cl)c[nH]2)cc1O:

conformer	shape	relative energy (kcal/mol)
1	H18-O1-N2-C3 -124°; O1-N2-C3-C4 29°; C5-C6-C7-N8 179°; C7-N8-C9-C10 -5°; C15-C16-O17-H27 -2°	0.00
2	H18-O1-N2-C3 123°; O1-N2-C3-C4 -28°; C5-C6-C7-N8 178°; C7-N8-C9-C10 -11°; C15-C16-O17-H27 2°	0.05
3	H18-O1-N2-C3 124°; O1-N2-C3-C4 -31°; C5-C6-C7-N8 -1°; C7-N8-C9-C10 -3°; C15-C16-O17-H27 4°	1.00
4	H18-O1-N2-C3 147°; O1-N2-C3-C4 133°; C5-C6-C7-N8 177°; C7-N8-C9-C10 -9°; C15-C16-O17-H27 -160°; hydrogen bond O17-H···O1 1.92 Å	1.12

ONc1ccc(CC[C@H]2CC[C@@H]3CSCCC[C@H]3C2)cc1:

conformer	shape	relative energy (kcal/mol)
1	H22-O1-N2-C3 -123°; O1-N2-C3-C4 -156°; C5-C6-C7-C8 -67°; C6-C7-C8-C9 -56°; C7-C8-C9-C10 175°; C8 on C9 equatorial; C13 on C12 equatorial; C17 on C18 equatorial	0.00
2	H22-O1-N2-C3 -122°; O1-N2-C3-C4 -157°; C5-C6-C7-C8 -100°; C6-C7-C8-C9 57°; C7-C8-C9-C10 148°; C8 on C9 equatorial; C13 on C12 equatorial; C17 on C18 equatorial	1.00
3	H22-O1-N2-C3 123°; O1-N2-C3-C4 -26°; C5-C6-C7-C8 -91°; C6-C7-C8-C9 -176°; C7-C8-C9-C10 -59°; C8 on C9 equatorial; C13 on C12 equatorial; C17 on C18 equatorial	1.48
4	H22-O1-N2-C3 122°; O1-N2-C3-C4 157°; C5-C6-C7-C8 65°; C6-C7-C8-C9 57°; C7-C8-C9-C10 62°; C8 on C9 equatorial; C13 on C12 equatorial; C17 on C18 equatorial	2.02
5	H22-O1-N2-C3 -123°; O1-N2-C3-C4 -154°; C5-C6-C7-C8 -111°; C6-C7-C8-C9 58°; C7-C8-C9-C10 62°; C8 on C9 equatorial; C13 on C12 equatorial; C17 on C18 equatorial	2.04

ONc1ccc(O)c(C[C@H]2CCCCSC2)c1:

conformer	shape	relative energy (kcal/mol)
1	H18-O1-N2-C3 -123°; O1-N2-C3-C4 24°; C5-C6-O7-H22 3°; C6-C8-C9-C10 -75°; C8-C9-C10-C11 177°	0.00
2	H18-O1-N2-C3 -124°; O1-N2-C3-C4 27°; C5-C6-O7-H22 -1°; C6-C8-C9-C10 100°; C8-C9-C10-C11 174°	0.44
3	H18-O1-N2-C3 123°; O1-N2-C3-C4 -27°; C5-C6-O7-H22 -2°; C6-C8-C9-C10 99°; C8-C9-C10-C11 176°	0.48
4	H18-O1-N2-C3 -123°; O1-N2-C3-C4 31°; C5-C6-O7-H22 -173°; C6-C8-C9-C10 74°; C8-C9-C10-C11 67°	0.67
5	H18-O1-N2-C3 124°; O1-N2-C3-C4 155°; C5-C6-O7-H22 1°; C6-C8-C9-C10 -74°; C8-C9-C10-C11 175°	0.79

ONc1ccc(OC(F)(F)F)nc1:

conformer	shape	relative energy (kcal/mol)
1	H14-O1-N2-C3 -126°; O1-N2-C3-C4 31°; C5-C6-O7-C8 178°; C6-O7-C8-F9 -61°	0.00
2	H14-O1-N2-C3 123°; O1-N2-C3-C4 162°; C5-C6-O7-C8 180°; C6-O7-C8-F9 -180°	0.17
3	H14-O1-N2-C3 -125°; O1-N2-C3-C4 27°; C5-C6-O7-C8 -88°; C6-O7-C8-F9 -57°	1.18
4	H14-O1-N2-C3 122°; O1-N2-C3-C4 161°; C5-C6-O7-C8 -1°; C6-O7-C8-F9 -61°	1.76

ONc1ccc2[nH]nnc2c1:

conformer	shape	relative energy (kcal/mol)
1	H12-O1-N2-C3 121°; O1-N2-C3-C4 163°	0.00
2	H12-O1-N2-C3 -127°; O1-N2-C3-C4 43°	0.43

ONc1ccc2c(c1)[C@H]1CCCCC[C@@H]1C2:

conformer	shape	relative energy (kcal/mol)
1	H17-O1-N2-C3 123°; O1-N2-C3-C4 155°	0.00
2	H17-O1-N2-C3 122°; O1-N2-C3-C4 -27°	0.10
3	H17-O1-N2-C3 122°; O1-N2-C3-C4 -29°	0.15
4	H17-O1-N2-C3 122°; O1-N2-C3-C4 155°	0.75
5	H17-O1-N2-C3 -123°; O1-N2-C3-C4 28°	0.84